**Calculated bond dissociation enthalpy by substituent (isolated molecules, 298.15 K, ±2 kJ/mol)**

substituent,molecule,product,bond dissociation enthalpy (kJ/mol)
nitro,O=[N+]([O-])C1CN(CO)CCO1,O=[N+]([O-])C1CN(CO)[CH]CO1 + [H],381.5
aminomethyl,NCC1CN(CO)CCO1,NCC1CN(CO)[CH]CO1 + [H],384.3
dimethylamino,CN(C)C1CN(CO)CCO1,CN(C)C1CN(CO)[CH]CO1 + [H],387.2
cyclopropyl,OCN1CCOC(C2CC2)C1,OCN1[CH]COC(C2CC2)C1 + [H],387.4
bromo,OCN1CCOC(Br)C1,OCN1[CH]COC(Br)C1 + [H],387.5
methyl,CC1CN(CO)CCO1,CC1CN(CO)[CH]CO1 + [H],387.8
vinyl,C=CC1CN(CO)CCO1,C=CC1CN(CO)[CH]CO1 + [H],388.3
methylthio,CSC1CN(CO)CCO1,CSC1CN(CO)[CH]CO1 + [H],388.4
isopropyl,CC(C)C1CN(CO)CCO1,CC(C)C1CN(CO)[CH]CO1 + [H],389.0
formyl,O=CC1CN(CO)CCO1,O=CC1CN(CO)[CH]CO1 + [H],389.1
trifluoromethyl,OCN1CCOC(C(F)(F)F)C1,OCN1[CH]COC(C(F)(F)F)C1 + [H],389.9
ethynyl,C#CC1CN(CO)CCO1,C#CC1CN(CO)[CH]CO1 + [H],390.0
chloro,OCN1CCOC(Cl)C1,OCN1[CH]COC(Cl)C1 + [H],390.1
methoxy,COC1CN(CO)CCO1,COC1CN(CO)[CH]CO1 + [H],390.2
cyano,N#CC1CN(CO)CCO1,N#CC1CN(CO)[CH]CO1 + [H],390.3
tert-butyl,CC(C)(C)C1CN(CO)CCO1,CC(C)(C)C1CN(CO)[CH]CO1 + [H],390.6
ethyl,CCC1CN(CO)CCO1,CCC1CN(CO)[CH]CO1 + [H],390.6
hydroxymethyl,OCC1CN(CO)CCO1,OCC1CN(CO)[CH]CO1 + [H],390.7
benzyl,OCN1CCOC(Cc2ccccc2)C1,OCN1[CH]COC(Cc2ccccc2)C1 + [H],390.8
H,OCN1CCOCC1,OCN1[CH]COCC1 + [H],391.0
methylsulfonyl,CS(=O)(=O)C1CN(CO)CCO1,CS(=O)(=O)C1CN(CO)[CH]CO1 + [H],391.3
amino,NC1CN(CO)CCO1,NC1CN(CO)[CH]CO1 + [H],391.4
acetamido,CC(=O)NC1CN(CO)CCO1,CC(=O)NC1CN(CO)[CH]CO1 + [H],392.5
carbamoyl,NC(=O)C1CN(CO)CCO1,NC(=O)C1CN(CO)[CH]CO1 + [H],392.5
carboxy,O=C(O)C1CN(CO)CCO1,O=C(O)C1CN(CO)[CH]CO1 + [H],392.6
mercapto,OCN1CCOC(S)C1,OCN1[CH]COC(S)C1 + [H],393.3
phenyl,OCN1CCOC(c2ccccc2)C1,OCN1[CH]COC(c2ccccc2)C1 + [H],393.8
acetoxy,CC(=O)OC1CN(CO)CCO1,CC(=O)OC1CN(CO)[CH]CO1 + [H],394.0
acetyl,CC(=O)C1CN(CO)CCO1,CC(=O)C1CN(CO)[CH]CO1 + [H],394.4
fluoro,OCN1CCOC(F)C1,OCN1[CH]COC(F)C1 + [H],395.5
methoxycarbonyl,COC(=O)C1CN(CO)CCO1,COC(=O)C1CN(CO)[CH]CO1 + [H],396.3
hydroxy,OCN1CCOC(O)C1,OCN1[CH]COC(O)C1 + [H],397.7

substituent,molecule,product,bond dissociation enthalpy (kJ/mol)
bromo,CC(C)(Br)CC(N)=O,[CH2]C(C)(Br)CC(N)=O + [H],417.3
tert-butyl,CC(C)(C)C(C)(C)CC(N)=O,[CH2]C(C)(CC(N)=O)C(C)(C)C + [H],421.6
mercapto,CC(C)(S)CC(N)=O,[CH2]C(C)(S)CC(N)=O + [H],421.7
isopropyl,CC(C)C(C)(C)CC(N)=O,[CH2]C(C)(CC(N)=O)C(C)C + [H],421.9
methylthio,CSC(C)(C)CC(N)=O,[CH2]C(C)(CC(N)=O)SC + [H],422.2
hydroxymethyl,CC(C)(CO)CC(N)=O,[CH2]C(C)(CO)CC(N)=O + [H],422.4
carbamoyl,CC(C)(CC(N)=O)C(N)=O,[CH2]C(C)(CC(N)=O)C(N)=O + [H],423.3
acetyl,CC(=O)C(C)(C)CC(N)=O,[CH2]C(C)(CC(N)=O)C(C)=O + [H],424.5
formyl,CC(C)(C=O)CC(N)=O,[CH2]C(C)(C=O)CC(N)=O + [H],425.7
ethyl,CCC(C)(C)CC(N)=O,[CH2]C(C)(CC)CC(N)=O + [H],425.8
H,CC(C)CC(N)=O,[CH2]C(C)CC(N)=O + [H],426.5
cyclopropyl,CC(C)(CC(N)=O)C1CC1,[CH2]C(C)(CC(N)=O)C1CC1 + [H],427.8
phenyl,CC(C)(CC(N)=O)c1ccccc1,[CH2]C(C)(CC(N)=O)c1ccccc1 + [H],428.0
benzyl,CC(C)(CC(N)=O)Cc1ccccc1,[CH2]C(C)(CC(N)=O)Cc1ccccc1 + [H],428.3
methylsulfonyl,CC(C)(CC(N)=O)S(C)(=O)=O,[CH2]C(C)(CC(N)=O)S(C)(=O)=O + [H],428.3
dimethylamino,CN(C)C(C)(C)CC(N)=O,[CH2]C(C)(CC(N)=O)N(C)C + [H],428.5
methoxy,COC(C)(C)CC(N)=O,[CH2]C(C)(CC(N)=O)OC + [H],428.6
carboxy,CC(C)(CC(N)=O)C(=O)O,[CH2]C(C)(CC(N)=O)C(=O)O + [H],428.8
aminomethyl,CC(C)(CN)CC(N)=O,[CH2]C(C)(CN)CC(N)=O + [H],428.9
methoxycarbonyl,COC(=O)C(C)(C)CC(N)=O,[CH2]C(C)(CC(N)=O)C(=O)OC + [H],428.9
methyl,CC(C)(C)CC(N)=O,[CH2]C(C)(C)CC(N)=O + [H],429.9
chloro,CC(C)(Cl)CC(N)=O,[CH2]C(C)(Cl)CC(N)=O + [H],430.5
acetoxy,CC(=O)OC(C)(C)CC(N)=O,[CH2]C(C)(CC(N)=O)OC(C)=O + [H],430.8
vinyl,C=CC(C)(C)CC(N)=O,[CH2]C(C)(C=C)CC(N)=O + [H],430.9
hydroxy,CC(C)(O)CC(N)=O,[CH2]C(C)(O)CC(N)=O + [H],431.0
nitro,CC(C)(CC(N)=O)[N+](=O)[O-],[CH2]C(C)(CC(N)=O)[N+](=O)[O-] + [H],431.1
amino,CC(C)(N)CC(N)=O,[CH2]C(C)(N)CC(N)=O + [H],431.5
trifluoromethyl,CC(C)(CC(N)=O)C(F)(F)F,[CH2]C(C)(CC(N)=O)C(F)(F)F + [H],432.1
acetamido,CC(=O)NC(C)(C)CC(N)=O,[CH2]C(C)(CC(N)=O)NC(C)=O + [H],432.6
ethynyl,C#CC(C)(C)CC(N)=O,C#CC([CH2])(C)CC(N)=O + [H],432.6
cyano,CC(C)(C#N)CC(N)=O,[CH2]C(C)(C#N)CC(N)=O + [H],433.6
fluoro,CC(C)(F)CC(N)=O,[CH2]C(C)(F)CC(N)=O + [H],433.8

substituent,molecule,product,bond dissociation enthalpy (kJ/mol)
vinyl,C=CCSCC(N)=O,[CH2]C=C + NC(=O)C[S],257.1
ethynyl,C#CCSCC(N)=O,C#C[CH2] + NC(=O)C[S],259.3
phenyl,NC(=O)CSCc1ccccc1,NC(=O)C[S] + [CH2]c1ccccc1,267.7
cyano,N#CCSCC(N)=O,[CH2]C#N + NC(=O)C[S],269.4
methylthio,CSCSCC(N)=O,[CH2]SC + NC(=O)C[S],279.4
formyl,NC(=O)CSCC=O,NC(=O)C[S] + [CH2]C=O,283.9
mercapto,NC(=O)CSCS,NC(=O)C[S] + [CH2]S,284.5
acetyl,CC(=O)CSCC(N)=O,[CH2]C(C)=O + NC(=O)C[S],285.0
dimethylamino,CN(C)CSCC(N)=O,[CH2]N(C)C + NC(=O)C[S],286.2
amino,NCSCC(N)=O,[CH2]N + NC(=O)C[S],287.8
carboxy,NC(=O)CSCC(=O)O,NC(=O)C[S] + [CH2]C(=O)O,291.7
acetamido,CC(=O)NCSCC(N)=O,[CH2]NC(C)=O + NC(=O)C[S],291.9
methoxycarbonyl,COC(=O)CSCC(N)=O,[CH2]C(=O)OC + NC(=O)C[S],294.6
chloro,NC(=O)CSCCl,NC(=O)C[S] + [CH2]Cl,296.0
bromo,NC(=O)CSCBr,NC(=O)C[S] + [CH2]Br,302.4
nitro,NC(=O)CSC[N+](=O)[O-],NC(=O)C[S] + [CH2][N+](=O)[O-],302.5
methoxy,COCSCC(N)=O,[CH2]OC + NC(=O)C[S],302.5
carbamoyl,NC(=O)CSCC(N)=O,[CH2]C(N)=O + NC(=O)C[S],304.3
cyclopropyl,NC(=O)CSCC1CC1,NC(=O)C[S] + [CH2]C1CC1,305.4
hydroxy,NC(=O)CSCO,NC(=O)C[S] + [CH2]O,309.3
trifluoromethyl,NC(=O)CSCC(F)(F)F,NC(=O)C[S] + [CH2]C(F)(F)F,310.3
methyl,CCSCC(N)=O,[CH2]C + NC(=O)C[S],310.3
acetoxy,CC(=O)OCSCC(N)=O,[CH2]OC(C)=O + NC(=O)C[S],310.5
H,CSCC(N)=O,[CH3] + NC(=O)C[S],311.9
ethyl,CCCSCC(N)=O,[CH2]CC + NC(=O)C[S],312.6
isopropyl,CC(C)CSCC(N)=O,[CH2]C(C)C + NC(=O)C[S],314.5
tert-butyl,CC(C)(C)CSCC(N)=O,[CH2]C(C)(C)C + NC(=O)C[S],314.7
fluoro,NC(=O)CSCF,NC(=O)C[S] + [CH2]F,314.7
aminomethyl,NCCSCC(N)=O,[CH2]CN + NC(=O)C[S],316.9
benzyl,NC(=O)CSCCc1ccccc1,NC(=O)C[S] + [CH2]Cc1ccccc1,318.7
hydroxymethyl,NC(=O)CSCCO,NC(=O)C[S] + [CH2]CO,320.7
methylsulfonyl,CS(=O)(=O)CSCC(N)=O,[CH2]S(C)(=O)=O + NC(=O)C[S],327.6